## Calculated electron affinities of radicals (gas phase, 298.15 K, machine-learned potential, ±0.02 eV)

radical: anion, electron affinity (eV)
[O]B(O)C1=CC(c2ccccc2)C1: [O-]B(O)C1=CC(c2ccccc2)C1, 3.312
[O]B(O)C1C=C(c2ccncc2)C1: [O-]B(O)C1C=C(c2ccncc2)C1, 3.321